## Conformers, calculated (gas phase, atoms numbered as in the SMILES, hydrogens last, ±0.1 kcal/mol)

### CC(C)[C@H](CO)CCC#N

{"conformer": "1", "shape": "C1-C2-C4-C5 -51°; C2-C4-C5-O6 -61°; C4-C5-O6-H21 -105°; C2-C4-C7-C8 177°; C4-C7-C8-C9 -79°", "delta_e_kcal_per_mol": 0.00}
{"conformer": "2", "shape": "C1-C2-C4-C5 -58°; C2-C4-C5-O6 -173°; C4-C5-O6-H21 103°; C2-C4-C7-C8 57°; C4-C7-C8-C9 72°", "delta_e_kcal_per_mol": 0.21}
{"conformer": "3", "shape": "C1-C2-C4-C5 -168°; C2-C4-C5-O6 -83°; C4-C5-O6-H21 178°; C2-C4-C7-C8 -178°; C4-C7-C8-C9 56°", "delta_e_kcal_per_mol": 0.35}
{"conformer": "4", "shape": "C1-C2-C4-C5 -179°; C2-C4-C5-O6 -55°; C4-C5-O6-H21 73°; C2-C4-C7-C8 59°; C4-C7-C8-C9 -178°", "delta_e_kcal_per_mol": 0.96}
{"conformer": "5", "shape": "C1-C2-C4-C5 -69°; C2-C4-C5-O6 -83°; C4-C5-O6-H21 177°; C2-C4-C7-C8 -175°; C4-C7-C8-C9 174°", "delta_e_kcal_per_mol": 1.35}

### C/C(=C/c1ccc(C)cc1)c1ccccc1

{"conformer": "1", "shape": "C2-C3-C4-C5 -146°; C1-C2-C11-C12 56°", "delta_e_kcal_per_mol": 0.00}
{"conformer": "2", "shape": "C2-C3-C4-C5 145°; C1-C2-C11-C12 125°", "delta_e_kcal_per_mol": 0.02}
{"conformer": "3", "shape": "C2-C3-C4-C5 -29°; C1-C2-C11-C12 -60°", "delta_e_kcal_per_mol": 0.06}

### C/C(=C\c1ccc(C)cc1)c1ccccc1

{"conformer": "1", "shape": "C2-C3-C4-C5 -39°; C1-C2-C11-C12 -146°", "delta_e_kcal_per_mol": 0.00}
{"conformer": "2", "shape": "C2-C3-C4-C5 141°; C1-C2-C11-C12 32°", "delta_e_kcal_per_mol": 0.04}
{"conformer": "3", "shape": "C2-C3-C4-C5 -42°; C1-C2-C11-C12 -43°", "delta_e_kcal_per_mol": 0.19}

### C=C[C@](N)(C#N)CC1CCC1

{"conformer": "1", "shape": "C1-C2-C3-N4 124°; C2-C3-N4-H15 -62°; C2-C3-C7-C8 180°; C3-C7-C8-C9 -178°", "delta_e_kcal_per_mol": 0.00}
{"conformer": "2", "shape": "C1-C2-C3-N4 124°; C2-C3-N4-H15 -59°; C2-C3-C7-C8 -176°; C3-C7-C8-C9 -178°", "delta_e_kcal_per_mol": 0.25}
{"conformer": "3", "shape": "C1-C2-C3-N4 -15°; C2-C3-N4-H15 179°; C2-C3-C7-C8 60°; C3-C7-C8-C9 178°", "delta_e_kcal_per_mol": 1.09}
{"conformer": "4", "shape": "C1-C2-C3-N4 -16°; C2-C3-N4-H15 -64°; C2-C3-C7-C8 56°; C3-C7-C8-C9 73°", "delta_e_kcal_per_mol": 1.30}
{"conformer": "5", "shape": "C1-C2-C3-N4 -11°; C2-C3-N4-H15 177°; C2-C3-C7-C8 -66°; C3-C7-C8-C9 -80°", "delta_e_kcal_per_mol": 1.51}

### CC(=O)OOC(=O)CCCO

{"conformer": "1", "shape": "C1-C2-O4-O5 179°; C2-O4-O5-C6 -77°; O4-O5-C6-O7 -2°; O5-C6-C8-C9 -95°; C6-C8-C9-C10 -51°; hydrogen bond O11-H···O7 2.25 Å", "delta_e_kcal_per_mol": 0.00}
{"conformer": "2", "shape": "C1-C2-O4-O5 -178°; C2-O4-O5-C6 85°; O4-O5-C6-O7 -3°; O5-C6-C8-C9 122°; C6-C8-C9-C10 -67°; hydrogen bond O11-H···O3 1.95 Å", "delta_e_kcal_per_mol": 0.48}
{"conformer": "3", "shape": "C1-C2-O4-O5 -178°; C2-O4-O5-C6 78°; O4-O5-C6-O7 2°; O5-C6-C8-C9 -144°; C6-C8-C9-C10 -70°; hydrogen bond O11-H···O7 1.90 Å", "delta_e_kcal_per_mol": 1.38}
{"conformer": "4", "shape": "C1-C2-O4-O5 177°; C2-O4-O5-C6 -77°; O4-O5-C6-O7 -6°; O5-C6-C8-C9 -76°; C6-C8-C9-C10 -65°", "delta_e_kcal_per_mol": 1.86}
{"conformer": "5", "shape": "C1-C2-O4-O5 -178°; C2-O4-O5-C6 79°; O4-O5-C6-O7 0°; O5-C6-C8-C9 180°; C6-C8-C9-C10 179°", "delta_e_kcal_per_mol": 1.91}

### CNc1cc([Si](C)(C)CNCc2ccco2)no1

{"conformer": "1", "shape": "C1-N2-C3-C4 162°; C4-C5-Si6-C7 -71°; C5-Si6-C9-N10 61°; Si6-C9-N10-C11 -176°; C9-N10-C11-C12 67°", "delta_e_kcal_per_mol": 0.00}
{"conformer": "2", "shape": "C1-N2-C3-C4 161°; C4-C5-Si6-C7 -70°; C5-Si6-C9-N10 59°; Si6-C9-N10-C11 177°; C9-N10-C11-C12 58°; hydrogen bond N10-H···N17 2.28 Å", "delta_e_kcal_per_mol": 0.17}
{"conformer": "3", "shape": "C1-N2-C3-C4 -163°; C4-C5-Si6-C7 -70°; C5-Si6-C9-N10 58°; Si6-C9-N10-C11 178°; C9-N10-C11-C12 -78°; hydrogen bond N10-H···N17 2.26 Å", "delta_e_kcal_per_mol": 0.29}
{"conformer": "4", "shape": "C1-N2-C3-C4 -17°; C4-C5-Si6-C7 -35°; C5-Si6-C9-N10 -173°; Si6-C9-N10-C11 -177°; C9-N10-C11-C12 -58°", "delta_e_kcal_per_mol": 0.59}
{"conformer": "5", "shape": "C1-N2-C3-C4 -157°; C4-C5-Si6-C7 160°; C5-Si6-C9-N10 -66°; Si6-C9-N10-C11 -179°; C9-N10-C11-C12 59°", "delta_e_kcal_per_mol": 0.82}